# Bonds broken and formed, computed (gas phase, 298.15 K, bond dissociation enthalpies in kJ/mol, ±2 kJ/mol)

CCc1nc(NC(C)=O)cs1 + CCl -> CNC(C)=O + CCc1nc(Cl)cs1
Broken: N-C in CCc1nc(NC(C)=O)cs1 481.9, C-Cl in CCl 349.7
Formed: N-C in CNC(C)=O 394.4, C-Cl in CCc1nc(Cl)cs1 405.6
ΔH = 831.6 - 800.0 = 31.6 kJ/mol